A relaxed molecule: calculated positions (Å); atoms in the order of the SMILES, hydrogens last

atom,x (Å),y (Å),z (Å)
C1,1.603,-2.139,1.336
C2,2.467,-1.495,0.556
C3,2.109,-0.333,-0.320
C4,2.365,-0.696,-1.768
F5,2.261,0.431,-2.569
O6,0.746,-0.005,-0.117
C7,0.389,1.270,-0.424
C8,-0.853,1.710,-0.243
O9,-1.811,0.859,0.269
C10,-3.069,1.357,0.383
C11,-3.977,0.328,0.981
O12,-3.379,2.468,0.051
H13,0.569,-1.834,1.390
H14,1.926,-2.975,1.940
H15,3.504,-1.806,0.510
H16,2.736,0.528,-0.064
H17,3.369,-1.101,-1.891
H18,1.623,-1.420,-2.102
H19,1.144,1.924,-0.834
H20,-1.162,2.713,-0.478
H21,-3.645,0.101,1.992
H22,-4.991,0.708,0.999
H23,-3.924,-0.591,0.401

Bonds of each atom but hydrogen, with their lengths:
C1: C2 1.330, H13 1.079, H14 1.081
C2: C1 1.330, C3 1.499, H15 1.084
C3: C2 1.499, C4 1.515, O6 1.417, H16 1.095
C4: C3 1.515, F5 1.387, H17 1.090, H18 1.089
F5: C4 1.387
O6: C3 1.417, C7 1.359
C7: O6 1.359, C8 1.330, H19 1.080
C8: C7 1.330, O9 1.380, H20 1.076
O9: C8 1.380, C10 1.358
C10: O9 1.358, C11 1.497, O12 1.200
C11: C10 1.497, H21 1.088, H22 1.083, H23 1.088
O12: C10 1.200

Double bonds: C1=C2, C7=C8, C10=O12

SMILES: C=C[C@@H](CF)O/C=C\OC(C)=O